Enthalpies of isomers, computed (isolated molecules, 298.15 K, ±1.3 kJ/mol)

C7H11NO3:

{"isomer": "O=C(O)CNC(=O)CC1CC1", "enthalpy_above_the_lowest_of_these_kj_per_mol": 0}
{"isomer": "NCCC(=O)/C=C/CC(=O)O", "enthalpy_above_the_lowest_of_these_kj_per_mol": 20}
{"isomer": "CC(=O)CC(CC(C)=O)=NO", "enthalpy_above_the_lowest_of_these_kj_per_mol": 151}
{"isomer": "C[C@@H]1C[C@H]([N+](=O)[O-])CCC1=O", "enthalpy_above_the_lowest_of_these_kj_per_mol": 236}
{"isomer": "C[C@@H]1CCC(=O)[C@@H]([N+](=O)[O-])C1", "enthalpy_above_the_lowest_of_these_kj_per_mol": 249}

C10H15BrN6O4S:

{"isomer": "NS(=O)(=O)[C@@H](CNC(=O)/C(=N\\O)c1nn[nH]c1Br)C1CCC1", "enthalpy_above_the_lowest_of_these_kj_per_mol": 0}
{"isomer": "NS(=O)(=O)[C@@H](CNC(=O)/C(=N/O)c1nn[nH]c1Br)C1CCC1", "enthalpy_above_the_lowest_of_these_kj_per_mol": 7}

C12H22N2O4S2:

{"isomer": "CS(=O)(=O)[C@@H](O[C@H]1CCCSC1)[C@@H]1CC[C@@H](C(N)=O)N1", "enthalpy_above_the_lowest_of_these_kj_per_mol": 0}
{"isomer": "CS(=O)(=O)[C@@H](O[C@@H]1CCCSC1)[C@@H]1CC[C@@H](C(N)=O)N1", "enthalpy_above_the_lowest_of_these_kj_per_mol": 6}
{"isomer": "CS(=O)(=O)[C@@H](O[C@@H]1CCCSC1)[C@@H]1CC[C@H](C(N)=O)N1", "enthalpy_above_the_lowest_of_these_kj_per_mol": 9}
{"isomer": "CS(=O)(=O)[C@@H](O[C@H]1CCCSC1)[C@@H]1CC[C@H](C(N)=O)N1", "enthalpy_above_the_lowest_of_these_kj_per_mol": 12}